**Calculated enthalpies of homolysis (gas phase, 298.15 K, from a machine-learned potential, ±0.02 eV)**

**CN=C(CN)CC(F)F**

bond: radicals formed | enthalpy of homolysis (eV)
C-N: [CH3] (methyl radical) + [N]=C(CN)CC(F)F | 3.167
C-N: [CH2]C(CC(F)F)=NC + [NH2] (amino radical) | 3.231
C-H: CN=C([CH]N)CC(F)F + [H] (hydrogen atom) | 3.305
C-C: CN=[C]CC(F)F + [CH2]N | 3.461
C-C: [CH2]C(CN)=NC + F[CH]F | 3.686
C-C: CN=[C]CN + [CH2]C(F)F | 3.803
C-H: [CH2]N=C(CN)CC(F)F + [H] (hydrogen atom) | 3.835
C-H: CN=C([CH]C(F)F)CN + [H] (hydrogen atom) | 4.003
N-H: CN=C(C[NH])CC(F)F + [H] (hydrogen atom) | 4.339
C-H: CN=C(CN)C[C](F)F + [H] (hydrogen atom) | 4.403
C-F: CN=C(CN)C[CH]F + [F] (fluorine atom) | 5.243

**CN=C(CO)CC#N**

C-N: [CH3] (methyl radical) + [N]=C(CO)CC#N | 3.291
C-H: CN=C([CH]O)CC#N + [H] (hydrogen atom) | 3.415
C-C: CN=[C]CO + [CH2]C#N | 3.469
C-O: [CH2]C(CC#N)=NC + [OH] (hydroxyl radical) | 3.656
C-C: CN=[C]CC#N + [CH2]O | 3.767
C-H: CN=C([CH]C#N)CO + [H] (hydrogen atom) | 3.844
C-H: [CH2]N=C(CO)CC#N + [H] (hydrogen atom) | 3.889
C-C: [CH2]C(CO)=NC + [C]#N | 4.694
O-H: CN=C(C[O])CC#N + [H] (hydrogen atom) | 4.715

**CN=C(CO)CC(=O)O**

C-N: [CH3] (methyl radical) + [N]=C(CO)CC(=O)O | 3.238
C-H: CN=C([CH]O)CC(=O)O + [H] (hydrogen atom) | 3.447
C-C: [CH2]C(CO)=NC + O=[C]O | 3.544
C-C: CN=[C]CO + [CH2]C(=O)O | 3.656
C-O: [CH2]C(CC(=O)O)=NC + [OH] (hydroxyl radical) | 3.690
C-C: CN=[C]CC(=O)O + [CH2]O | 3.743
C-H: [CH2]N=C(CO)CC(=O)O + [H] (hydrogen atom) | 3.842
C-H: CN=C([CH]C(=O)O)CO + [H] (hydrogen atom) | 3.867
O-H: CN=C(C[O])CC(=O)O + [H] (hydrogen atom) | 4.712
C-O: CN=C(CO)C[C]=O + [OH] (hydroxyl radical) | 4.723
O-H: CN=C(CO)CC([O])=O + [H] (hydrogen atom) | 4.774

**CN=C(CS(C)=O)OC**

C-S: [CH2]C(=NC)OC + C[S]=O | 2.019
C-S: CN=C(C[S]=O)OC + [CH3] (methyl radical) | 2.384
C-O: CN=C([O])CS(C)=O + [CH3] (methyl radical) | 3.047
C-N: [CH3] (methyl radical) + COC(=[N])CS(C)=O | 3.485
C-H: [CH2]N=C(CS(C)=O)OC + [H] (hydrogen atom) | 3.857
C-C: CN=[C]OC + [CH2]S(C)=O | 4.023
C-H: CN=C([CH]S(C)=O)OC + [H] (hydrogen atom) | 4.056
C-O: CN=[C]CS(C)=O + C[O] (methoxy radical) | 4.088
C-H: [CH2]OC(CS(C)=O)=NC + [H] (hydrogen atom) | 4.283
C-H: [CH2]S(=O)CC(=NC)OC + [H] (hydrogen atom) | 4.407

**CN=C(CS)OC**

C-S: [CH2]C(=NC)OC + [SH] (sulfanyl radical) | 2.894
C-O: CN=C([O])CS + [CH3] (methyl radical) | 3.079
C-N: [CH3] (methyl radical) + COC(=[N])CS | 3.430
C-H: CN=C([CH]S)OC + [H] (hydrogen atom) | 3.683
C-C: CN=[C]OC + [CH2]S | 3.738
S-H: CN=C(C[S])OC + [H] (hydrogen atom) | 3.798
C-H: [CH2]N=C(CS)OC + [H] (hydrogen atom) | 3.867
C-O: CN=[C]CS + C[O] (methoxy radical) | 4.148
C-H: [CH2]OC(CS)=NC + [H] (hydrogen atom) | 4.295

**CN=C(F)CCCl**

C-C: [CH2]C(F)=NC + [CH2]Cl | 3.458
C-Cl: [CH2]CC(F)=NC + [Cl] (chlorine atom) | 3.640
C-N: [CH3] (methyl radical) + [N]=C(F)CCCl | 3.656
C-H: [CH2]N=C(F)CCCl + [H] (hydrogen atom) | 3.938
C-H: CN=C(F)[CH]CCl + [H] (hydrogen atom) | 3.955
C-C: CN=[C]F + [CH2]CCl | 4.192
C-H: CN=C(F)C[CH]Cl + [H] (hydrogen atom) | 4.271
C-F: CN=[C]CCCl + [F] (fluorine atom) | 5.136